## Computed electron affinities of radicals (isolated molecules, 298.15 K, ±0.5 kcal/mol)

radical: anion | electron affinity (kcal/mol)
[CH2]C(=O)Oc1ncccc1O: [CH2-]C(=O)Oc1ncccc1O | 62.8
CC(=O)Oc1ncccc1[O]: CC(=O)Oc1ncccc1[O-] | 66.4
[CH2]C(=O)Oc1ncccc1S(C)(=O)=O: [CH2-]C(=O)Oc1ncccc1S(C)(=O)=O | 60.6
[CH2]S(=O)(=O)c1cccnc1OC(C)=O: [CH2-]S(=O)(=O)c1cccnc1OC(C)=O | 61.6
[CH2]C(=O)c1cccnc1-c1ccccc1: [CH2-]C(=O)c1cccnc1-c1ccccc1 | 51.9
[CH2]C(=O)c1cccnc1Br: [CH2-]C(=O)c1cccnc1Br | 53.4
[CH2]C(=O)c1cccnc1C#N: [CH2-]C(=O)c1cccnc1C#N | 59.1
CC(=O)c1cccnc1C([O])=O: CC(=O)c1cccnc1C(=O)[O-] | 93.5